**Bonds broken and formed (calculated, gas phase, 298.15 K, bond dissociation enthalpies in kcal/mol, machine-learned potential, ±0.5 kcal/mol)**

N#CCN=CCC=O + hydrogen fluoride, F → N#CCF + N=CCC=O; broken C-N in N#CCN=CCC=O 65.6, F-H in hydrogen fluoride, F 136.3; formed C-F in N#CCF 98.7, N-H in N=CCC=O 90.4; ΔH 201.9 - 189.1 = 12.8 kcal/mol

C=C(C)CO[SiH3] + bromine, BrBr → C=C(C)Br + [SiH3]OCBr; broken C-C in C=C(C)CO[SiH3] 96.1, Br-Br in bromine, BrBr 46.0; formed C-Br in C=C(C)Br 79.0, C-Br in [SiH3]OCBr 65.8; ΔH 142.1 - 144.8 = -2.7 kcal/mol

CC(Br)C(F)(F)F + methane, C → CC(C)Br + fluoroform, FC(F)F; broken C-C in CC(Br)C(F)(F)F 95.5, C-H in methane, C 104.7; formed C-C in CC(C)Br 89.5, C-H in fluoroform, FC(F)F 106.6; ΔH 200.2 - 196.1 = 4.1 kcal/mol